Vibrations (computed, isolated molecules, harmonic)

CSC/C=N/CC1CC1, C7H13NS:

Frequencies (harmonic, cm-1): 38, 59, 79, 107, 130, 178, 240, 264, 325, 345, 404, 440, 570, 708, 755, 782, 816, 842, 868, 918, 954, 959, 983, 1000, 1038, 1050, 1065, 1077, 1095, 1140, 1183, 1201, 1224, 1225, 1250, 1279, 1345, 1362, 1386, 1429, 1458, 1473, 1475, 1491, 1497, 1520, 1716, 2970, 3012, 3046, 3066, 3073, 3131, 3137, 3137, 3146, 3148, 3175, 3225, 3239
Zero-point energy: 119.0 kcal/mol
Entropy at 298.15 K (vibrations below 60 cm^-1 counted as 60): 431.8 J/(mol K)
Rotational constants (GHz): 2.495, 0.699, 0.597

CSC/C=N/CCN, C5H12N2S:

Frequencies (harmonic, cm-1): 28, 70, 98, 121, 137, 172, 250, 259, 308, 335, 381, 519, 545, 709, 757, 810, 877, 891, 924, 959, 979, 992, 1035, 1083, 1102, 1145, 1196, 1218, 1252, 1273, 1359, 1365, 1388, 1393, 1401, 1458, 1472, 1489, 1494, 1498, 1670, 1716, 2979, 3018, 3037, 3047, 3065, 3066, 3093, 3131, 3137, 3150, 3497, 3579
Zero-point energy: 108.5 kcal/mol
Entropy at 298.15 K (vibrations below 60 cm^-1 counted as 60): 422.2 J/(mol K)
Rotational constants (GHz): 2.976, 0.812, 0.696

CSC/C=N/CCO, C5H11NOS:

Frequencies (harmonic, cm-1): 28, 69, 100, 124, 135, 175, 249, 298, 338, 380, 464, 522, 552, 710, 758, 829, 901, 917, 955, 980, 1010, 1076, 1086, 1112, 1131, 1215, 1232, 1252, 1263, 1359, 1365, 1379, 1400, 1442, 1458, 1473, 1485, 1489, 1519, 1721, 2996, 3002, 3027, 3047, 3066, 3082, 3104, 3131, 3136, 3150, 3791
Zero-point energy: 100.8 kcal/mol
Entropy at 298.15 K (vibrations below 60 cm^-1 counted as 60): 417.5 J/(mol K)
Rotational constants (GHz): 3.163, 0.776, 0.682

CSC/C=N/CCc1ccccc1, C11H15NS:

Frequencies (harmonic, cm-1): 21, 50, 68, 78, 93, 135, 157, 196, 223, 251, 294, 348, 395, 409, 456, 494, 519, 578, 628, 710, 714, 754, 765, 782, 833, 859, 900, 930, 938, 981, 987, 990, 1004, 1018, 1025, 1042, 1051, 1072, 1102, 1119, 1172, 1199, 1203, 1232, 1238, 1248, 1260, 1329, 1353, 1360, 1372, 1380, 1404, 1454, 1471, 1479, 1483, 1490, 1497, 1534, 1632, 1653, 1718, 2980, 3012, 3041, 3046, 3057, 3070, 3098, 3123, 3139, 3152, 3167, 3176, 3186, 3195, 3206
Zero-point energy: 148.4 kcal/mol
Entropy at 298.15 K (vibrations below 60 cm^-1 counted as 60): 487.0 J/(mol K)
Rotational constants (GHz): 0.893, 0.538, 0.393

CSC/C=N\CCc1ccccc1, C11H15NS:

Frequencies (harmonic, cm-1): 39, 51, 57, 80, 102, 132, 183, 208, 230, 252, 307, 339, 385, 411, 489, 512, 553, 610, 629, 708, 712, 755, 768, 782, 841, 861, 868, 912, 928, 977, 984, 988, 1004, 1005, 1018, 1025, 1051, 1063, 1070, 1108, 1172, 1197, 1199, 1217, 1234, 1242, 1259, 1334, 1358, 1362, 1368, 1383, 1418, 1466, 1474, 1480, 1486, 1488, 1489, 1533, 1631, 1653, 1710, 3012, 3043, 3047, 3063, 3069, 3097, 3103, 3131, 3135, 3147, 3163, 3179, 3188, 3196, 3206
Zero-point energy: 148.6 kcal/mol
Entropy at 298.15 K (vibrations below 60 cm^-1 counted as 60): 484.1 J/(mol K)
Rotational constants (GHz): 0.966, 0.514, 0.402

CSC/C=N\CCl, C4H8ClNS:

Frequencies (harmonic, cm-1): 57, 67, 98, 166, 207, 225, 305, 350, 495, 588, 702, 739, 780, 852, 935, 971, 985, 1003, 1026, 1075, 1199, 1232, 1246, 1325, 1359, 1411, 1462, 1478, 1493, 1521, 1701, 3038, 3072, 3075, 3118, 3124, 3140, 3147, 3166
Zero-point energy: 74.2 kcal/mol
Entropy at 298.15 K (vibrations below 60 cm^-1 counted as 60): 393.6 J/(mol K)
Rotational constants (GHz): 3.551, 0.837, 0.823